Electron affinities of radicals (computed, gas phase, 298.15 K, from a machine-learned potential, ±0.5 kcal/mol):

radical: anion | electron affinity (kcal/mol)
- O=C[CH]CC(=O)C=O: O=C[CH-]CC(=O)C=O | 60.3
- O=CC[CH]C(=O)C=O: O=CC[CH-]C(=O)C=O | 63.5
- O=CC[CH]C(=O)S: O=CC[CH-]C(=O)S | 58.1
- O=CCCC(=O)[S]: O=CCCC(=O)[S-] | 72.4
- O=C[CH]CC(=O)c1ccc(C(F)(F)F)cc1: O=C[CH-]CC(=O)c1ccc(C(F)(F)F)cc1 | 61.0
- O=CC[CH]C(=O)c1ccc(C(F)(F)F)cc1: O=CC[CH-]C(=O)c1ccc(C(F)(F)F)cc1 | 62.8
- O=C[CH]CC(=O)c1ccc(Cl)cc1: O=C[CH-]CC(=O)c1ccc(Cl)cc1 | 59.1
- O=CC[CH]C(=O)c1ccc(Cl)cc1: O=CC[CH-]C(=O)c1ccc(Cl)cc1 | 59.6